# Computed bond dissociation enthalpies (gas phase, 298.15 K, ±2 kJ/mol)

## COC(=O)c1oc(C)cc1C(F)(F)F

bond: radicals formed; bond dissociation enthalpy (kJ/mol)
C-H: [CH2]c1cc(C(F)(F)F)c(C(=O)OC)o1 + hydrogen atom ([H]); 367
C-O: methyl radical ([CH3]) + Cc1cc(C(F)(F)F)c(C([O])=O)o1; 375
C-H: [CH2]OC(=O)c1oc(C)cc1C(F)(F)F + hydrogen atom ([H]); 416
C-O: methoxy radical (C[O]) + Cc1cc(C(F)(F)F)c([C]=O)o1; 418
C-C: CO[C]=O + Cc1cc(C(F)(F)F)[c]o1; 469
C-C: COC(=O)c1[c]cc(C)o1 + F[C](F)F; 480
C-C: COC(=O)c1o[c]cc1C(F)(F)F + methyl radical ([CH3]); 481
C-F: COC(=O)c1oc(C)cc1[C](F)F + fluorine atom ([F]); 497
C-H: COC(=O)c1oc(C)[c]c1C(F)(F)F + hydrogen atom ([H]); 508

## COC(=O)CC(=O)CC(=O)OC

C-C: [CH2]C(=O)OC + COC(=O)C[C]=O; 337
C-C: CO[C]=O + [CH2]C(=O)CC(=O)OC; 365
C-O: methyl radical ([CH3]) + COC(=O)CC(=O)CC([O])=O; 373
C-H: COC(=O)[CH]C(=O)CC(=O)OC + hydrogen atom ([H]); 386
C-H: [CH2]OC(=O)CC(=O)CC(=O)OC + hydrogen atom ([H]); 417
C-O: methoxy radical (C[O]) + COC(=O)CC(=O)C[C]=O; 421

## N#CCNC(=O)c1cccc(C=O)c1

C-N: [CH2]C#N + [NH]C(=O)c1cccc(C=O)c1; 351
C-H: N#C[CH]NC(=O)c1cccc(C=O)c1 + hydrogen atom ([H]); 357
C-H: N#CCNC(=O)c1cccc([C]=O)c1 + hydrogen atom ([H]); 383
C-N: N#CC[NH] + O=[C]c1cccc(C=O)c1; 404
C-C: N#CCNC(=O)c1c[c]ccc1 + formyl radical ([CH]=O); 415
C-C: N#CCN[C]=O + O=Cc1c[c]ccc1; 429
N-H: N#CC[N]C(=O)c1cccc(C=O)c1 + hydrogen atom ([H]); 450
C-C: [C]#N + [CH2]NC(=O)c1cccc(C=O)c1; 457
C-H: N#CCNC(=O)c1[c]ccc(C=O)c1 + hydrogen atom ([H]); 467
C-H: N#CCNC(=O)c1[c]c(C=O)ccc1 + hydrogen atom ([H]); 470
C-H: N#CCNC(=O)c1c[c]cc(C=O)c1 + hydrogen atom ([H]); 475
C-H: N#CCNC(=O)c1cc[c]c(C=O)c1 + hydrogen atom ([H]); 476

## COC(=O)C1CC1[Si](C)(C)C

C-O: methyl radical ([CH3]) + C[Si](C)(C)C1CC1C([O])=O; 366
C-Si: COC(=O)C1CC1[Si](C)C + methyl radical ([CH3]); 389
C-H: [CH2]OC(=O)C1CC1[Si](C)(C)C + hydrogen atom ([H]); 415
C-O: methoxy radical (C[O]) + C[Si](C)(C)C1CC1[C]=O; 421
C-Si: COC(=O)C1[CH]C1 + C[Si](C)C; 423
C-H: [CH2][Si](C)(C)C1CC1C(=O)OC + hydrogen atom ([H]); 423
C-H: COC(=O)C1C[C]1[Si](C)(C)C + hydrogen atom ([H]); 427
C-C: CO[C]=O + C[Si](C)(C)C1[CH]C1; 436
C-H: COC(=O)[C]1CC1[Si](C)(C)C + hydrogen atom ([H]); 447
C-H: COC(=O)C1[CH]C1[Si](C)(C)C + hydrogen atom ([H]); 452